Calculated geometry and vibrations (gas phase, Å, at the energy minimum)

**CONC(=S)NC(N)=O, C3H7N3O2S**

16
C3H7N3O2S
C 0.28 2.77 -0.11
O 1.09 1.60 -0.07
N 0.75 0.85 1.06
C 0.33 -0.45 0.84
S 0.36 -1.49 2.13
N -0.09 -0.66 -0.43
C -0.68 -1.78 -1.07
N -0.96 -2.84 -0.30
O -0.91 -1.69 -2.25
H 0.46 3.39 0.77
H -0.78 2.51 -0.16
H 0.58 3.31 -1.01
H 1.45 0.92 1.78
H 0.10 0.08 -1.08
H -0.66 -2.87 0.67
H -1.32 -3.65 -0.77

Vibrational wavenumbers, cm⁻¹: 55, 67, 115, 133, 173, 225, 285, 330, 347, 423, 467, 537, 582, 614, 652, 672, 713, 779, 806, 956, 1037, 1096, 1135, 1186, 1220, 1254, 1339, 1400, 1467, 1489, 1493, 1516, 1534, 1615, 1804, 3044, 3127, 3162, 3479, 3567, 3572, 3712
Zero-point energy: 76.0 kcal/mol
Entropy at 298.15 K (vibrations below 60 cm^-1 counted as 60): 414.3 J/(mol K)
Rotational constants (GHz): 1.722, 1.035, 0.666

**CONC(=S)NF, C2H5FN2OS**

12
C2H5FN2OS
C 0.70 -1.23 1.46
O -0.59 -0.93 0.93
N -0.55 0.26 0.23
C -0.35 0.24 -1.09
S 0.18 -1.01 -2.01
N -0.69 1.43 -1.73
F -0.68 2.53 -0.83
H 1.02 -0.45 2.15
H 0.57 -2.17 1.99
H 1.42 -1.35 0.65
H -1.05 1.01 0.67
H -0.00 1.67 -2.43

Vibrational wavenumbers, cm⁻¹: 91, 112, 150, 175, 251, 267, 406, 441, 466, 591, 636, 749, 810, 955, 1004, 1172, 1180, 1224, 1232, 1360, 1442, 1471, 1490, 1513, 1542, 3045, 3132, 3168, 3541, 3611
Zero-point energy: 53.2 kcal/mol
Entropy at 298.15 K (vibrations below 60 cm^-1 counted as 60): 370.0 J/(mol K)
Rotational constants (GHz): 2.720, 1.727, 1.128

**CONC(=S)NS(C)(=O)=O, C3H8N2O3S2**

18
C3H8N2O3S2
C 2.24 1.38 -1.95
O 0.85 1.17 -1.69
N 0.68 0.64 -0.44
C 0.60 -0.69 -0.28
S 1.01 -1.83 -1.40
N 0.18 -1.07 1.01
S -1.07 -0.37 1.84
C -2.48 -0.63 0.82
O -1.20 -1.13 3.03
O -0.81 1.04 1.87
H 2.66 2.07 -1.22
H 2.77 0.43 -1.93
H 2.28 1.81 -2.94
H 0.32 1.28 0.26
H 0.23 -2.07 1.14
H -2.30 -0.17 -0.15
H -2.65 -1.70 0.72
H -3.32 -0.15 1.32

Vibrational wavenumbers, cm⁻¹: 43, 52, 109, 112, 163, 184, 220, 252, 284, 302, 337, 368, 484, 516, 529, 569, 594, 638, 657, 778, 809, 885, 982, 988, 994, 1159, 1164, 1180, 1216, 1228, 1309, 1367, 1428, 1457, 1460, 1468, 1487, 1492, 1514, 1554, 3045, 3062, 3133, 3167, 3168, 3178, 3524, 3568
Zero-point energy: 83.2 kcal/mol
Entropy at 298.15 K (vibrations below 60 cm^-1 counted as 60): 444.6 J/(mol K)
Rotational constants (GHz): 1.762, 0.629, 0.531

**CONC(=S)NSC, C3H8N2OS2**

16
C3H8N2OS2
C 0.92 0.30 -2.80
O 0.62 -0.54 -1.68
N -0.74 -0.38 -1.35
C -1.00 -0.01 -0.05
S -2.52 -0.22 0.57
N 0.05 0.56 0.58
S -0.00 1.24 2.13
C 0.00 -0.23 3.16
H 0.73 1.35 -2.55
H 1.97 0.14 -3.01
H 0.32 0.01 -3.66
H -1.27 -1.20 -1.63
H 0.94 0.47 0.13
H 0.91 -0.81 3.02
H -0.04 0.14 4.19
H -0.88 -0.83 2.95

Vibrational wavenumbers, cm⁻¹: 56, 74, 110, 129, 162, 184, 206, 261, 313, 383, 474, 526, 589, 618, 674, 717, 746, 945, 977, 989, 1000, 1093, 1186, 1216, 1232, 1329, 1350, 1456, 1462, 1470, 1478, 1491, 1492, 1518, 3041, 3045, 3123, 3140, 3154, 3154, 3566, 3582
Zero-point energy: 76.8 kcal/mol
Entropy at 298.15 K (vibrations below 60 cm^-1 counted as 60): 420.0 J/(mol K)
Rotational constants (GHz): 2.024, 0.913, 0.697

**CONC(=S)N[SiH3], C2H8N2OSSi**

15
C2H8N2OSSi
C 0.38 1.14 -2.37
O -0.13 -0.05 -1.75
N -1.13 0.31 -0.83
C -0.94 -0.14 0.45
S -2.22 -0.18 1.51
N 0.31 -0.48 0.80
Si 0.69 -1.01 2.43
H 0.79 1.81 -1.61
H -0.41 1.64 -2.92
H 1.16 0.80 -3.04
H -2.05 0.12 -1.20
H 0.98 -0.51 0.04
H -0.03 -2.23 2.78
H 2.14 -1.28 2.33
H 0.45 0.07 3.40

Vibrational wavenumbers, cm⁻¹: 60, 112, 131, 142, 190, 236, 262, 366, 470, 499, 573, 610, 664, 695, 705, 780, 929, 955, 960, 968, 983, 1098, 1186, 1214, 1229, 1342, 1462, 1478, 1491, 1498, 1518, 2253, 2294, 2301, 3041, 3123, 3156, 3564, 3572
Zero-point energy: 68.8 kcal/mol
Entropy at 298.15 K (vibrations below 60 cm^-1 counted as 60): 395.4 J/(mol K)
Rotational constants (GHz): 2.575, 1.131, 0.819

**COc1ccc(NC(=S)NCF)cc1, C9H11FN2OS**

25
C9H11FN2OS
C -3.70 2.18 0.16
O -3.42 0.96 -0.52
C -2.12 0.61 -0.64
C -1.88 -0.59 -1.32
C -0.59 -1.04 -1.49
C 0.49 -0.30 -1.01
N 1.82 -0.76 -1.21
C 2.67 -1.19 -0.24
S 4.21 -1.69 -0.63
N 2.15 -1.21 1.02
C 2.92 -1.45 2.18
F 3.41 -0.26 2.70
C 0.25 0.91 -0.36
C -1.05 1.36 -0.16
H -3.26 3.03 -0.36
H -4.78 2.27 0.17
H -3.33 2.15 1.18
H -2.73 -1.15 -1.68
H -0.40 -1.98 -1.99
H 2.19 -0.83 -2.14
H 1.22 -0.84 1.14
H 2.29 -1.89 2.94
H 3.77 -2.07 1.92
H 1.09 1.50 -0.01
H -1.21 2.30 0.35

Vibrational wavenumbers, cm⁻¹: 23, 31, 45, 78, 88, 110, 177, 239, 260, 270, 295, 358, 396, 431, 465, 476, 483, 533, 546, 566, 596, 642, 656, 722, 782, 804, 830, 856, 877, 960, 981, 1016, 1030, 1068, 1079, 1123, 1183, 1187, 1210, 1213, 1245, 1256, 1287, 1323, 1331, 1340, 1362, 1438, 1453, 1481, 1497, 1508, 1517, 1527, 1557, 1579, 1627, 1662, 3025, 3096, 3097, 3164, 3175, 3192, 3194, 3213, 3225, 3601, 3623
Zero-point energy: 123.3 kcal/mol
Entropy at 298.15 K (vibrations below 60 cm^-1 counted as 60): 493.9 J/(mol K)
Rotational constants (GHz): 1.248, 0.275, 0.241